# Geometry and vibrations, computed (isolated molecules, Å, at the energy minimum)

## FC(F)(F)c1ncco1, C4H2F3NO

Vibrational wavenumbers, cm⁻¹: 29, 142, 188, 377, 386, 414, 559, 589, 625, 759, 764, 785, 882, 926, 951, 1106, 1126, 1140, 1188, 1200, 1255, 1325, 1431, 1555, 1640, 3284, 3312
Zero-point energy: 1.732 eV
Entropy at 298.15 K (vibrations below 60 cm^-1 counted as 60): 353.5 J/(mol K)
Rotational constants (GHz): 3.608, 1.278, 1.129

11
C4H2F3NO
F 2.0770 -1.4763 -0.4031
C 0.1023 -0.2477 -0.2144
N -0.5349 0.6150 -0.9237
C 0.7723 -1.5049 -0.6814
O 0.1805 0.0204 1.1018
C -0.4942 1.2009 1.2296
F 0.6243 -1.6565 -1.9852
H -0.5596 1.6144 2.2171
C -0.9322 1.5693 0.0068
F 0.2584 -2.5731 -0.0687
H -1.4940 2.4386 -0.2788

## NCc1cc[nH]c1C#C[C@H]1CCCc2ccccc2C1, C18H20N2

Vibrational wavenumbers, cm⁻¹: 16, 38, 58, 63, 74, 100, 134, 148, 167, 204, 227, 246, 277, 309, 315, 344, 372, 389, 414, 438, 458, 470, 484, 500, 529, 558, 584, 587, 635, 660, 698, 712, 724, 746, 760, 770, 804, 840, 863, 865, 872, 882, 908, 916, 929, 961, 972, 996, 1000, 1012, 1025, 1048, 1073, 1085, 1094, 1102, 1114, 1128, 1172, 1175, 1186, 1193, 1200, 1228, 1238, 1246, 1262, 1275, 1295, 1308, 1318, 1337, 1338, 1364, 1376, 1384, 1388, 1405, 1426, 1454, 1478, 1483, 1491, 1492, 1495, 1499, 1511, 1517, 1531, 1616, 1628, 1653, 1653, 2288, 3004, 3012, 3018, 3024, 3033, 3036, 3052, 3074, 3080, 3081, 3088, 3167, 3171, 3185, 3200, 3256, 3275, 3487, 3574, 3692
Zero-point energy: 9.306 eV
Entropy at 298.15 K (vibrations below 60 cm^-1 counted as 60): 565.4 J/(mol K)
Rotational constants (GHz): 0.498, 0.273, 0.209

40
C18H20N2
H 2.4351 1.8215 0.1031
H 0.6470 -0.3149 3.7692
H 0.9056 -4.1652 2.8877
N 0.9704 -1.1405 3.2810
C 0.1878 0.4825 -2.6142
C -2.0629 2.1574 -1.1117
C 0.5851 -2.5744 1.3586
H 0.7391 0.3229 -3.5447
C 1.3273 -4.6268 0.7891
C 0.3992 1.9769 -0.5329
H -2.2224 2.4845 1.5507
C -1.1970 2.3410 1.2343
H -1.9095 2.9455 -1.8566
H -0.9032 -1.6128 2.5335
C 0.9325 -3.8578 1.8572
H -3.2734 0.7898 -2.2370
C -0.1787 2.3443 2.1817
H 1.9392 2.1589 2.4966
C -2.2586 0.8213 -1.8363
C -1.2959 0.5921 -2.9940
C 0.7879 -2.6050 -0.0096
H -2.1745 0.0026 -1.1179
H -1.5793 -0.3220 -3.5181
H 1.4638 -4.1544 -1.2706
C -0.9286 2.1622 -0.1220
H -0.4131 2.4918 3.2270
H 1.8986 -0.9227 2.9389
H 1.8366 1.7552 -2.0718
C 0.7506 1.7744 -1.9821
H 0.3941 2.6185 -2.5797
H -1.3951 1.4149 -3.7085
C 0.0913 -1.4001 2.1356
N 1.2346 -3.8633 -0.3397
H -2.9792 2.4117 -0.5784
C 1.1352 2.1596 1.7739
H 1.6661 -5.6461 0.7420
H -0.0073 -0.5458 1.4568
C 1.4125 1.9735 0.4241
C 0.4355 -0.6677 -1.7447
C 0.6039 -1.5834 -0.9706